**Bond strengths of CC(C)(C)c1ccncc1C(F)(F)F, computed (isolated molecules, 298.15 K, ±2 kJ/mol)**

bond	radicals formed	bond dissociation enthalpy (kJ/mol)
C-C	[CH3] (methyl radical) + C[C](C)c1ccncc1C(F)(F)F	308
C-C	C[C](C)C (tert-butyl radical) + FC(F)(F)c1[c]ccnc1	386
C-C	CC(C)(C)c1[c]cncc1 + F[C](F)F	421
C-H	[CH2]C(C)(C)c1ccncc1C(F)(F)F + [H] (hydrogen atom)	424
C-H	CC(C)(C)c1ccn[c]c1C(F)(F)F + [H] (hydrogen atom)	449
C-H	CC(C)(C)c1c[c]ncc1C(F)(F)F + [H] (hydrogen atom)	451
C-H	CC(C)(C)c1[c]cncc1C(F)(F)F + [H] (hydrogen atom)	462
C-F	CC(C)(C)c1ccncc1[C](F)F + [F] (fluorine atom)	495